## Enthalpies of isomers (calculated, isolated molecules, 298.15 K, from a machine-learned potential, ±1.4 kJ/mol)

### C7H15N

isomer	ΔH relative to the lowest isomer listed (kJ/mol)
CCC1CCNCC1	0.0
CCN1CC[C@H](C)C1	27.1
CC(C)(C)/C=C/CN	43.9
CC[C@H](N)C1CCC1	68.8

### C12H22FNO3S

isomer	ΔH relative to the lowest isomer listed (kJ/mol)
CC[C@](CF)(CCCO)[C@@H]1CS[C@@](O)(C(N)=O)C1	0.0
CC[C@](CF)(CCCO)[C@@H]1CS[C@](O)(C(N)=O)C1	1.1
CC[C@](CF)(CCCO)[C@H]1CS[C@@](O)(C(N)=O)C1	3.8
CC[C@](CF)(CCCO)[C@H]1CS[C@](O)(C(N)=O)C1	7.1